Electron affinities of radicals (calculated, isolated molecules, 298.15 K, machine-learned potential, ±0.6 kcal/mol)

radical	anion	electron affinity (kcal/mol)
CSC1=CC=C(c2cccs2)[N]1	CSc1ccc(-c2cccs2)[n-]1	52.6
[CH2]S(=O)(=O)c1ccc[nH]1	[CH2-]S(=O)(=O)c1ccc[nH]1	53.7
[CH2]S(=O)c1ccc(-c2ccc(Cl)cc2)[nH]1	[CH2-]S(=O)c1ccc(-c2ccc(Cl)cc2)[nH]1	55.0
[CH2]S(=O)(=O)c1ccc(OC(F)(F)F)[nH]1	[CH2-]S(=O)(=O)c1ccc(OC(F)(F)F)[nH]1	59.5
[CH2]S(=O)(=O)c1ccc(C(F)(F)F)[nH]1	[CH2-]S(=O)(=O)c1ccc(C(F)(F)F)[nH]1	62.6
CS(=O)C1=CC=C(c2ccc(Cl)cc2)[N]1	CS(=O)c1ccc(-c2ccc(Cl)cc2)[n-]1	68.9
[CH2]S(=O)(=O)c1ccc([N+](=O)[O-])[nH]1	[CH2-]S(=O)(=O)c1ccc([N+](=O)[O-])[nH]1	68.9
CS(=O)(=O)C1=CC=C[N]1	CS(=O)(=O)c1ccc[n-]1	73.8
CS(=O)(=O)C1=CC=C(OC(F)(F)F)[N]1	CS(=O)(=O)c1ccc(OC(F)(F)F)[n-]1	79.6
CS(=O)(=O)C1=CC=C(C(F)(F)F)[N]1	CS(=O)(=O)c1ccc(C(F)(F)F)[n-]1	89.0
CS(=O)(=O)C1=CC=C([N+](=O)[O-])[N]1	CS(=O)(=O)c1ccc([N+](=O)[O-])[n-]1	96.0